Distorted molecules: computed positions (Å) and forces (meV/Å, ±9); atoms in the order of the SMILES, hydrogens last

**CN(C)[C@H]1C(=O)NC(=O)[C@H]1S(C)(=O)=O**

Energy above the relaxed shape: 452 meV

26
positions, forces
C 2.028 0.136 -0.502 -351 631 479
N 0.901 -0.493 -1.153 -839 1667 1323
C 1.268 -1.365 -2.171 2628 -1185 -1831
C -0.073 -1.039 -0.270 -1491 -711 661
C 0.551 -1.814 0.942 -655 1120 -2754
O 1.183 -2.800 0.803 1307 -2240 365
N 0.395 -1.065 2.035 -236 1204 1928
C -0.404 0.073 1.877 383 -787 661
O -0.629 0.867 2.746 -4 346 161
C -0.962 -0.034 0.513 -744 878 -2016
S -1.240 1.564 -0.382 106 -1521 1169
C -2.495 2.293 0.625 1270 211 839
O -1.798 1.204 -1.648 24 286 -50
O -0.042 2.327 -0.238 -38 486 -318
H 2.585 0.690 -1.238 300 49 -277
H 1.715 0.883 0.246 -105 -367 -351
H 2.664 -0.581 -0.004 502 -415 122
H 0.437 -1.747 -2.741 -384 135 -154
H 1.841 -2.242 -1.799 -231 117 -82
H 2.001 -0.846 -2.864 -1046 -448 591
H -0.731 -1.723 -0.864 633 523 596
H 0.835 -1.263 2.921 8 -68 -16
H -1.972 -0.458 0.583 169 35 105
H -2.661 3.247 0.198 -321 985 -538
H -2.102 2.441 1.645 -68 -278 -492
H -3.379 1.714 0.626 -819 -653 -121

Bond to hydrogen, length, relaxed length, force on H away from its neighbour:
C1–H15 1.077 1.087 370
C1–H16 1.102 1.086 -457
C1–H17 1.080 1.099 627
C3–H18 1.078 1.089 330
C3–H19 1.112 1.097 -239
C3–H20 1.134 1.088 -1242
C4–H21 1.120 1.086 -1008
N7–H22 1.009 1.008 3
C10–H23 1.098 1.092 -162
C12–H24 1.058 1.088 1155
C12–H25 1.103 1.085 -516
C12–H26 1.057 1.087 1043

**O=C1[C@@H](F)CC[C@H]1[N+](=O)[O-]**

Energy above the relaxed shape: 4760 meV

16
positions, forces
O -1.105 0.769 2.018 -6503 9781 15213
C -0.694 0.250 1.205 6075 -10613 -16366
C -1.522 -0.437 0.074 3497 4372 -3580
F -2.639 0.209 -0.181 -2130 1128 260
C -0.552 -0.362 -1.296 -3582 -2289 1853
C 0.725 -0.800 -0.680 2978 6511 -1988
C 0.826 0.056 0.648 -2484 -11688 3060
N 1.348 1.202 0.719 8484 9022 3210
O 2.141 1.566 1.826 -3444 -1755 -3658
O 1.278 1.957 -0.228 -616 628 -526
H -1.695 -1.388 0.161 -1011 -5553 1318
H -0.596 0.676 -1.525 344 628 -702
H -1.052 -1.048 -2.086 1094 1316 1234
H 0.971 -1.796 -0.591 112 -2007 550
H 1.587 -0.243 -1.330 -1542 -1780 1224
H 1.373 -0.727 1.391 -1273 2301 -1101

Bond to hydrogen, length, relaxed length, force on H away from its neighbour:
C3–H11 0.971 1.094 5740
C5–H12 1.064 1.089 750
C5–H13 1.160 1.086 -2091
C6–H14 1.030 1.089 2015
C6–H15 1.215 1.086 -2565
C7–H16 1.210 1.085 -2740

**C=CC/C(=C/c1ccc(C(F)(F)F)cc1)C1CC1**

Energy above the relaxed shape: 4729 meV

33
positions, forces
C 4.637 0.112 -1.640 -4338 -1170 -1527
C 3.319 0.378 -2.138 2940 -1284 1777
C 2.305 -0.798 -2.018 -3365 5477 -372
C 1.139 -0.419 -0.912 7148 -2085 -481
C -0.023 -0.210 -1.356 -6166 1376 -1973
C -1.170 0.216 -0.509 959 -454 -1244
C -2.484 -0.118 -0.817 5358 -4003 -6768
C -3.396 0.226 -0.045 -11102 425 4295
C -3.346 1.007 1.117 -3002 -1327 -1476
C -4.596 1.444 1.958 2350 -757 -908
F -4.808 2.740 1.819 64 544 478
F -5.682 0.853 1.466 15 -425 1047
F -4.371 1.189 3.300 -931 148 -1781
C -2.108 1.382 1.300 957 3712 6535
C -1.047 0.998 0.597 6284 1482 -627
C 1.683 -0.538 0.483 3356 5731 -2949
C 2.343 -1.760 0.907 -4138 -3582 -1003
C 0.995 -1.132 1.522 -3062 -1844 3232
H 5.439 0.750 -1.687 1380 1995 -137
H 4.974 -0.896 -1.334 -859 483 -122
H 3.008 1.425 -2.495 450 -1917 570
H 1.745 -0.899 -2.965 434 -199 342
H 2.664 -1.665 -1.673 1999 -3042 810
H -0.336 -0.286 -2.454 912 32 1521
H -2.769 -0.800 -1.730 938 1419 1783
H -4.410 -0.226 -0.282 1028 838 240
H -1.997 1.949 2.279 584 -257 -1389
H 0.090 1.467 0.833 -3405 -1434 -396
H 2.431 0.407 0.710 -2158 -2016 -411
H 2.061 -2.743 0.360 763 1832 803
H 3.034 -1.874 1.656 1953 304 1089
H 0.990 -0.703 2.534 645 -153 -486
H -0.072 -1.541 1.398 2006 152 -469

Bond to hydrogen, length, relaxed length, force on H away from its neighbour:
C1–H19 1.026 1.081 2326
C1–H20 1.106 1.081 -736
C2–H21 1.149 1.085 -2046
C3–H22 1.105 1.092 -495
C3–H23 1.000 1.092 3635
C5–H24 1.144 1.085 -1711
C7–H25 1.175 1.082 -2437
C8–H26 1.135 1.079 -1302
C14–H27 1.137 1.081 -1267
C15–H28 1.252 1.079 -3703
C16–H29 1.226 1.083 -2946
C17–H30 1.160 1.080 -2117
C17–H31 1.025 1.079 2078
C18–H32 1.099 1.079 -510
C18–H33 1.149 1.079 -1866

**C=C/C=C(\O)C(=O)CN**

Energy above the relaxed shape: 528 meV

18
positions, forces
C 1.576 2.640 -1.736 26 27 2
C 0.625 1.696 -1.769 -3 -29 33
C 0.383 0.786 -0.673 170 385 -330
C -0.574 -0.164 -0.687 562 814 -405
O -1.394 -0.338 -1.745 154 -16 267
C -0.738 -1.018 0.444 -5827 -5147 -1223
O -1.722 -1.920 0.292 3636 3356 543
C -0.001 -1.037 1.703 1079 643 792
N -0.368 -1.997 2.719 -111 20 -185
H 2.213 2.762 -0.870 9 2 8
H 1.734 3.308 -2.570 -1 -5 6
H -0.004 1.589 -2.642 -11 -9 1
H 1.003 0.871 0.209 2 -1 5
H -1.974 -1.075 -1.499 -7 -102 154
H 1.048 -1.175 1.435 167 33 209
H -0.079 -0.027 2.111 162 13 209
H -0.290 -2.934 2.344 -23 14 -37
H -1.347 -1.886 2.953 14 1 -46

Bond to hydrogen, length, relaxed length, force on H away from its neighbour:
C1–H10 1.082 1.082 12
C1–H11 1.080 1.080 -8
C2–H12 1.081 1.081 6
C3–H13 1.081 1.081 5
O5–H14 0.970 0.970 121
C8–H15 1.091 1.091 105
C8–H16 1.092 1.092 79
N9–H17 1.012 1.012 -1
N9–H18 1.013 1.013 -24

**C=C(/C=C/CC)C(F)F**

Energy above the relaxed shape: 155 meV

19
positions, forces
C -2.009 1.795 1.330 -1725 -804 -3252
C -1.484 0.914 0.468 -62 -6 -82
C -0.227 0.221 0.735 -26 36 34
C 0.379 -0.661 -0.069 -7 -27 -30
C 1.681 -1.320 0.256 -9 4 1
C 2.763 -0.966 -0.762 38 -1 -10
C -2.241 0.656 -0.799 27 -18 12
F -2.575 -0.659 -0.913 -8 -5 -1
F -1.489 0.959 -1.893 4 9 -9
H -2.940 2.302 1.119 -10 -30 -54
H -1.553 2.007 2.188 1790 834 3374
H 0.237 0.467 1.685 6 -1 -6
H -0.067 -0.915 -1.023 10 8 17
H 1.997 -1.030 1.258 5 5 10
H 1.540 -2.403 0.266 0 -5 -2
H 2.948 0.107 -0.769 -2 -5 1
H 2.461 -1.259 -1.767 -5 0 1
H 3.699 -1.474 -0.531 -21 5 0
H -3.158 1.240 -0.853 -7 4 -4

Bond to hydrogen, length, relaxed length, force on H away from its neighbour:
C1–H10 1.081 1.081 5
C1–H11 0.995 1.081 3909
C3–H12 1.086 1.086 -3
C4–H13 1.083 1.083 -21
C5–H14 1.090 1.090 12
C5–H15 1.092 1.092 5
C6–H16 1.089 1.089 -5
C6–H17 1.090 1.090 0
C6–H18 1.090 1.090 -20
C7–H19 1.089 1.089 8

**CO[C@](C)(O)COc1ccccc1**

Energy above the relaxed shape: 674 meV

27
positions, forces
C 1.493 1.248 -3.290 -1131 -1685 -607
O 0.630 0.752 -2.251 46 441 -784
C 0.682 1.508 -1.073 783 -4 -437
C 0.311 2.951 -1.250 1433 1196 -533
O 1.999 1.521 -0.607 778 -3279 1999
C -0.244 0.821 -0.126 -1217 -521 -33
O 0.291 -0.431 0.206 1169 -88 -755
C -0.370 -1.211 1.066 1946 -2137 -7
C 0.266 -2.498 1.358 -2961 2441 577
C -0.383 -3.340 2.231 2218 -1127 -319
C -1.551 -3.005 2.870 -644 -694 591
C -2.104 -1.806 2.573 -1302 1719 -581
C -1.533 -0.875 1.648 -1269 -1569 1714
H 1.112 2.139 -3.760 -205 468 34
H 1.444 0.442 -4.056 344 606 523
H 2.489 1.395 -2.933 599 50 187
H -0.647 3.082 -1.721 -402 23 -94
H 1.107 3.456 -1.885 -1043 -657 680
H 0.364 3.456 -0.283 -243 -93 -143
H 2.149 0.546 -0.214 -411 3181 -1321
H -0.344 1.388 0.789 -258 423 169
H -1.216 0.669 -0.646 401 301 459
H 1.181 -2.686 0.921 1650 -576 -832
H 0.117 -4.288 2.465 -323 324 -110
H -2.014 -3.718 3.559 103 445 -282
H -3.081 -1.532 2.974 325 -80 118
H -2.060 0.013 1.446 -386 891 -213

Bond to hydrogen, length, relaxed length, force on H away from its neighbour:
C1–H14 1.077 1.091 445
C1–H15 1.113 1.085 -814
C1–H16 1.068 1.089 628
C4–H17 1.076 1.088 402
C4–H18 1.137 1.087 -1402
C4–H19 1.092 1.087 -181
O5–H20 1.062 0.964 -3468
C6–H21 1.081 1.092 389
C6–H22 1.113 1.091 -606
C9–H23 1.031 1.080 1922
C10–H24 1.097 1.080 -451
C11–H25 1.094 1.080 -511
C12–H26 1.091 1.081 -268
C13–H27 1.052 1.079 986